Isomers (calculated, gas phase, 298.15 K, ±1 kJ/mol)

C6H7FN4O2

isomer: relative enthalpy (kJ/mol)
C=C(F)O/N=C(/CO)c1ncn[nH]1: 0.0
C=C(F)O/N=C(\CO)c1ncn[nH]1: 8.8

C12H19NO3S

CC(=O)[C@@]12C[C@@H]3CC[C@@H]3[C@@H]1NC[C@@H]2S(C)(=O)=O: 0.0
CC(=O)[C@@]12C[C@@H]3CC[C@H]3[C@H]1NC[C@H]2S(C)(=O)=O: 188.1
CC(=O)[C@@]12C[C@@H]3CC[C@@H]3[C@H]1NC[C@@H]2S(C)(=O)=O: 37.2
CC(=O)[C@@]12C[C@@H]3CC[C@@H]3[C@H]1NC[C@H]2S(C)(=O)=O: 41.1

C6H9N

NCC1C=CC=C1: 87.2
C1=N[C@@H]1C1CCC1: 260.4
NC1=C[C@@H]1C1CC1: 300.7
CC1C=CNC=C1: 63.8
C[C@@H]1CC[C@H]1C#N: 65.9
C=CC[C@@H]1C=C1N: 274.6
N#CCC1CCC1: 75.3
N#CC1CCCC1: 0.0
C=CCC1=C[C@@H]1N: 287.0
NC1C=CCC=C1: 77.0
C#C[C@@H]1CC[C@H]1N: 223.5
CN1C=CC=CC1: 100.3

C6H11NS

C=CCS/C=C/CN: 1.1
C=CCS/C=C\CN: 0.0